Isomers of C7H11NO3, computed (isolated molecules, 298.15 K, ±0.5 kcal/mol)

isomer	relative enthalpy (kcal/mol)
CCCC(=O)/C=C\C[N+](=O)[O-]	62.4
CC(=O)NC[C@H](C=O)[C@@H]1CO1	12.6
CC(=O)ON1C[C@H](C)CC1=O	4.6
O=C(O)[C@H]1C[C@H]2N[C@H]2[C@@H]1CO	0.0